# Computed conformers (gas phase, atoms numbered as in the SMILES, hydrogens last, ±0.1 kcal/mol)

## O=C(O[C@H]1CN[C@@H]2CCCC[C@@H]21)c1cccc2nncnc12

conformer	shape	relative energy (kcal/mol)
1	O1-C2-O3-C4 -8°; C2-O3-C4-C5 169°; O1-C2-C13-C14 -45°; N6 on C7 axial; C4 on C12 equatorial	0.00
2	O1-C2-O3-C4 -6°; C2-O3-C4-C5 168°; O1-C2-C13-C14 -41°; N6 on C7 axial; C4 on C12 equatorial	0.01
3	O1-C2-O3-C4 -5°; C2-O3-C4-C5 78°; O1-C2-C13-C14 -39°; N6 on C7 axial; C4 on C12 equatorial	0.53
4	O1-C2-O3-C4 1°; C2-O3-C4-C5 166°; O1-C2-C13-C14 -137°; N6 on C7 axial; C4 on C12 equatorial	1.19
5	O1-C2-O3-C4 -2°; C2-O3-C4-C5 167°; O1-C2-C13-C14 134°; N6 on C7 axial; C4 on C12 equatorial	1.26

## O=C(O[C@H]1CN[C@H]2NCC[C@@H]21)[C@@H]1CN[C@H]2SC[C@@H]21

conformer	shape	relative energy (kcal/mol)
1	O1-C2-O3-C4 0°; C2-O3-C4-C5 74°; O1-C2-C12-C13 19°	0.00
2	O1-C2-O3-C4 1°; C2-O3-C4-C5 172°; O1-C2-C12-C13 12°	0.08
3	O1-C2-O3-C4 -2°; C2-O3-C4-C5 172°; O1-C2-C12-C13 -164°	1.24
4	O1-C2-O3-C4 -2°; C2-O3-C4-C5 74°; O1-C2-C12-C13 101°	1.74
5	O1-C2-O3-C4 -3°; C2-O3-C4-C5 170°; O1-C2-C12-C13 99°	1.75